# Calculated conformers (gas phase, atoms numbered as in the SMILES, hydrogens last, ±0.1 kcal/mol)

## FC(F)(F)[C@@H]1C=C[C@H](C2CCC2)C=C1

conformer: shape, energy above the lowest (kcal/mol)
1: F1-C2-C5-C6 -177°; C7-C8-C9-C10 65°, 0.00
2: F1-C2-C5-C6 -176°; C7-C8-C9-C10 -70°, 0.64
3: F1-C2-C5-C6 64°; C7-C8-C9-C10 -74°, 1.24
4: F1-C2-C5-C6 -58°; C7-C8-C9-C10 68°, 1.35

## FC(F)(F)[C@@H]1C=C[C@@H](C2CCC2)C=C1

1: F1-C2-C5-C6 -177°; C7-C8-C9-C10 -170°, 0.00
2: F1-C2-C5-C6 63°; C7-C8-C9-C10 177°, 0.83
3: F1-C2-C5-C6 63°; C7-C8-C9-C10 -167°, 1.31
4: F1-C2-C5-C6 63°; C7-C8-C9-C10 -50°, 1.37